**Calculated electron affinities of radicals (isolated molecules, 298.15 K, ±0.02 eV)**

{"radical": "COC(C)([O])C(C)C", "anion": "COC(C)([O-])C(C)C", "electron_affinity_ev": 2.471}
{"radical": "C=CC(C)([O])C#N", "anion": "C=CC(C)([O-])C#N", "electron_affinity_ev": 2.967}
{"radical": "N#C[CH]C(=S)OCO", "anion": "N#C[CH-]C(=S)OCO", "electron_affinity_ev": 3.363}
{"radical": "COC(=O)c1ccc2c(c1)[N]C=C2C(F)(F)F", "anion": "COC(=O)c1ccc2c(C(F)(F)F)c[n-]c2c1", "electron_affinity_ev": 3.459}
{"radical": "[C]#CC=CC=O", "anion": "[C-]#CC=CC=O", "electron_affinity_ev": 3.855}
{"radical": "O=[N+]([O-])c1ccc2c(c1)[N]C(CO)=N2", "anion": "O=[N+]([O-])c1ccc2nc(CO)[n-]c2c1", "electron_affinity_ev": 4.071}